## Bond dissociation enthalpies, calculated (gas phase, 298.15 K, ±0.5 kcal/mol)

### COCC(=N)CCCO

bond: radicals formed | bond dissociation enthalpy (kcal/mol)
O-H: COCC(=N)CCC[O] + [H] (hydrogen atom) | 107.2
C-H: COCC(=N)C[CH]CO + [H] (hydrogen atom) | 98.7
C-O: [CH2]CCC(=N)COC + [OH] (hydroxyl radical) | 97.5
C-H: [CH2]OCC(=N)CCCO + [H] (hydrogen atom) | 97.1
N-H: COCC(=[N])CCCO + [H] (hydrogen atom) | 93.1
C-C: COC[C]=N + [CH2]CCO | 93.1
C-H: COCC(=N)[CH]CCO + [H] (hydrogen atom) | 92.3
C-H: COCC(=N)CC[CH]O + [H] (hydrogen atom) | 92.1
C-C: [CH2]CC(=N)COC + [CH2]O | 89.7
C-C: [CH2]OC + N=[C]CCCO | 86.9
C-O: [CH3] (methyl radical) + N=C(C[O])CCCO | 84.6
C-H: CO[CH]C(=N)CCCO + [H] (hydrogen atom) | 84.1
C-C: [CH2]C(=N)COC + [CH2]CO | 83.7
C-O: C[O] (methoxy radical) + [CH2]C(=N)CCCO | 76.8

### COCC(=N)COC(F)(F)F

C-F: COCC(=N)CO[C](F)F + [F] (fluorine atom) | 128.3
C-O: COCC(=N)C[O] + F[C](F)F | 103.9
C-H: [CH2]OCC(=N)COC(F)(F)F + [H] (hydrogen atom) | 97.2
N-H: COCC(=[N])COC(F)(F)F + [H] (hydrogen atom) | 93.5
C-C: COC[C]=N + [CH2]OC(F)(F)F | 89.4
C-H: COCC(=N)[CH]OC(F)(F)F + [H] (hydrogen atom) | 88.8
C-O: [CH2]C(=N)COC + [O]C(F)(F)F | 88.2
C-C: [CH2]OC + N=[C]COC(F)(F)F | 87.5
C-O: [CH3] (methyl radical) + N=C(C[O])COC(F)(F)F | 84.5
C-H: CO[CH]C(=N)COC(F)(F)F + [H] (hydrogen atom) | 84.1
C-O: C[O] (methoxy radical) + [CH2]C(=N)COC(F)(F)F | 76.6

### COCC(=N)SC

C-H: [CH2]OCC(=N)SC + [H] (hydrogen atom) | 97.0
C-H: [CH2]SC(=N)COC + [H] (hydrogen atom) | 95.6
N-H: COCC(=[N])SC + [H] (hydrogen atom) | 93.8
C-H: CO[CH]C(=N)SC + [H] (hydrogen atom) | 86.5
C-C: [CH2]OC + CS[C]=N | 83.8
C-O: [CH3] (methyl radical) + CSC(=N)C[O] | 83.7
C-O: C[O] (methoxy radical) + [CH2]C(=N)SC | 78.1
C-S: COC[C]=N + C[S] | 77.5
C-S: COCC(=N)[S] + [CH3] (methyl radical) | 76.2

### COCC(C)=N

C-H: [CH2]OCC(C)=N + [H] (hydrogen atom) | 96.9
C-H: [CH2]C(=N)COC + [H] (hydrogen atom) | 93.4
N-H: COCC(C)=[N] + [H] (hydrogen atom) | 91.5
C-C: COC[C]=N + [CH3] (methyl radical) | 91.0
C-H: CO[CH]C(C)=N + [H] (hydrogen atom) | 85.3
C-C: [CH2]OC + C[C]=N | 85.0
C-O: [CH3] (methyl radical) + CC(=N)C[O] | 84.1
C-O: C[O] (methoxy radical) + [CH2]C(C)=N | 77.2

### COCCC(=N)[SiH3]

C-H: [CH2]OCCC(=N)[SiH3] + [H] (hydrogen atom) | 97.0
C-H: CO[CH]CC(=N)[SiH3] + [H] (hydrogen atom) | 95.4
C-H: COC[CH]C(=N)[SiH3] + [H] (hydrogen atom) | 90.2
Si-H: COCCC(=N)[SiH2] + [H] (hydrogen atom) | 90.1
C-O: C[O] (methoxy radical) + [CH2]CC(=N)[SiH3] | 87.7
C-O: [CH3] (methyl radical) + N=C([SiH3])CC[O] | 85.1
N-H: COCCC(=[N])[SiH3] + [H] (hydrogen atom) | 85.0
C-C: [CH2]COC + N=[C][SiH3] | 83.4
C-Si: COCC[C]=N + [SiH3] | 80.0
C-C: [CH2]OC + [CH2]C(=N)[SiH3] | 78.3

### COCCC(=N)c1cccs1

C-H: COCCC(=N)c1cc[c]s1 + [H] (hydrogen atom) | 116.8
C-H: COCCC(=N)c1c[c]cs1 + [H] (hydrogen atom) | 115.5
C-H: COCCC(=N)c1[c]ccs1 + [H] (hydrogen atom) | 114.3
C-C: COCC[C]=N + [c]1cccs1 | 108.3
C-H: [CH2]OCCC(=N)c1cccs1 + [H] (hydrogen atom) | 96.3
C-H: CO[CH]CC(=N)c1cccs1 + [H] (hydrogen atom) | 94.1
N-H: COCCC(=[N])c1cccs1 + [H] (hydrogen atom) | 92.3
C-H: COC[CH]C(=N)c1cccs1 + [H] (hydrogen atom) | 91.3
C-C: [CH2]COC + N=[C]c1cccs1 | 88.3
C-O: C[O] (methoxy radical) + [CH2]CC(=N)c1cccs1 | 86.1
C-O: [CH3] (methyl radical) + N=C(CC[O])c1cccs1 | 83.6
C-C: [CH2]OC + [CH2]C(=N)c1cccs1 | 78.0